**Calculated electron affinities of radicals (gas phase, 298.15 K, machine-learned potential, ±0.02 eV)**

radical: anion; electron affinity (eV)
- [O]c1cc(C(F)F)ccn1: [O-]c1cc(C(F)F)ccn1; 3.051